Electron affinities of radicals (calculated, isolated molecules, 298.15 K, ±0.02 eV)

| radical | anion | electron affinity (eV) |
| --- | --- | --- |
| CC(C)([S])CC#N | CC(C)([S-])CC#N | 2.670 |
| CC(C)(S)[CH]C#N | CC(C)(S)[CH-]C#N | 1.854 |
| CC(C)(C)C1C[CH]C(=O)C(c2ccccc2)C1 | CC(C)(C)C1C[CH-]C(=O)C(c2ccccc2)C1 | 1.875 |
| CC(C)(C)C1CCC(=O)[C](c2ccccc2)C1 | CC(C)(C)C1CCC(=O)[C-](c2ccccc2)C1 | 2.044 |
| [CH2]S(=O)(=O)c1cccc(CCS)c1 | [CH2-]S(=O)(=O)c1cccc(CCS)c1 | 2.462 |
| CS(=O)(=O)c1cccc(CC[S])c1 | CS(=O)(=O)c1cccc(CC[S-])c1 | 2.637 |
| [CH2]C(=O)CC(C)CC=O | [CH2-]C(=O)CC(C)CC=O | 2.153 |
| CC(=O)[CH]C(C)CC=O | CC(=O)[CH-]C(C)CC=O | 2.032 |
| CC(=O)CC(C)[CH]C=O | CC(=O)CC(C)[CH-]C=O | 1.986 |
| CC1CC([NH])CCC1N | CC1CC([NH-])CCC1N | 0.947 |
| CC1CC(N)CCC1[NH] | CC1CC(N)CCC1[NH-] | 0.982 |